Bond dissociation enthalpies, computed (isolated molecules, 298.15 K, some bonds left out, ±0.02 eV)

**CC#CC(O)CC(=O)CCC(=O)O**

{"bond": "C-C", "radicals_formed": "[CH3] + [C]#CC(O)CC(=O)CCC(=O)O", "bond_dissociation_enthalpy_ev": 5.452}
{"bond": "C-C", "radicals_formed": "[C]#CC + O=C(O)CCC(=O)C[CH]O", "bond_dissociation_enthalpy_ev": 5.113}
{"bond": "O-H", "radicals_formed": "CC#CC(O)CC(=O)CCC([O])=O + [H]", "bond_dissociation_enthalpy_ev": 4.785}
{"bond": "C-O", "radicals_formed": "CC#CC(O)CC(=O)CC[C]=O + [OH]", "bond_dissociation_enthalpy_ev": 4.784}
{"bond": "O-H", "radicals_formed": "CC#CC([O])CC(=O)CCC(=O)O + [H]", "bond_dissociation_enthalpy_ev": 4.720}
{"bond": "C-H", "radicals_formed": "CC#CC(O)[CH]C(=O)CCC(=O)O + [H]", "bond_dissociation_enthalpy_ev": 4.140}
{"bond": "C-C", "radicals_formed": "[CH2]CC(=O)CC(O)C#CC + O=[C]O", "bond_dissociation_enthalpy_ev": 4.107}
{"bond": "C-H", "radicals_formed": "CC#CC(O)CC(=O)[CH]CC(=O)O + [H]", "bond_dissociation_enthalpy_ev": 4.058}
{"bond": "C-H", "radicals_formed": "[CH2]C#CC(O)CC(=O)CCC(=O)O + [H]", "bond_dissociation_enthalpy_ev": 3.964}
{"bond": "C-C", "radicals_formed": "[CH2]C(O)C#CC + O=[C]CCC(=O)O", "bond_dissociation_enthalpy_ev": 3.839}
{"bond": "C-C", "radicals_formed": "CC#CC(O)C[C]=O + [CH2]CC(=O)O", "bond_dissociation_enthalpy_ev": 3.763}
{"bond": "C-H", "radicals_formed": "CC#C[C](O)CC(=O)CCC(=O)O + [H]", "bond_dissociation_enthalpy_ev": 3.702}
{"bond": "C-O", "radicals_formed": "CC#C[CH]CC(=O)CCC(=O)O + [OH]", "bond_dissociation_enthalpy_ev": 3.654}
{"bond": "C-C", "radicals_formed": "[CH2]C(=O)CC(O)C#CC + [CH2]C(=O)O", "bond_dissociation_enthalpy_ev": 3.573}
{"bond": "C-C", "radicals_formed": "CC#C[CH]O + [CH2]C(=O)CCC(=O)O", "bond_dissociation_enthalpy_ev": 3.101}

**CC(N)C1CCC1**

{"bond": "C-H", "radicals_formed": "[CH2]C(N)C1CCC1 + [H]", "bond_dissociation_enthalpy_ev": 4.425}
{"bond": "N-H", "radicals_formed": "CC([NH])C1CCC1 + [H]", "bond_dissociation_enthalpy_ev": 4.358}
{"bond": "C-H", "radicals_formed": "CC(N)C1[CH]CC1 + [H]", "bond_dissociation_enthalpy_ev": 4.350}
{"bond": "C-H", "radicals_formed": "CC(N)C1C[CH]C1 + [H]", "bond_dissociation_enthalpy_ev": 4.337}
{"bond": "C-H", "radicals_formed": "CC(N)[C]1CCC1 + [H]", "bond_dissociation_enthalpy_ev": 4.322}
{"bond": "C-H", "radicals_formed": "C[C](N)C1CCC1 + [H]", "bond_dissociation_enthalpy_ev": 3.960}
{"bond": "C-N", "radicals_formed": "C[CH]C1CCC1 + [NH2]", "bond_dissociation_enthalpy_ev": 3.729}
{"bond": "C-C", "radicals_formed": "C[CH]N + [CH]1CCC1", "bond_dissociation_enthalpy_ev": 3.645}
{"bond": "C-C", "radicals_formed": "[CH3] + N[CH]C1CCC1", "bond_dissociation_enthalpy_ev": 3.610}

**c1nc2c([nH]1)NCCC2**

{"bond": "C-H", "radicals_formed": "[c]1nc2c([nH]1)NCCC2 + [H]", "bond_dissociation_enthalpy_ev": 5.035}
{"bond": "C-H", "radicals_formed": "[CH]1CNc2[nH]cnc2C1 + [H]", "bond_dissociation_enthalpy_ev": 4.342}
{"bond": "C-H", "radicals_formed": "[CH]1CCc2nc[nH]c2N1 + [H]", "bond_dissociation_enthalpy_ev": 4.010}
{"bond": "C-H", "radicals_formed": "[CH]1CCNc2[nH]cnc21 + [H]", "bond_dissociation_enthalpy_ev": 3.803}
{"bond": "N-H", "radicals_formed": "c1nc2c([nH]1)[N]CCC2 + [H]", "bond_dissociation_enthalpy_ev": 3.265}
{"bond": "N-H", "radicals_formed": "C1=NC2=C([N]1)NCCC2 + [H]", "bond_dissociation_enthalpy_ev": 3.251}

**CC(C)(C)C1CN(C#N)CCO1**

{"bond": "C-N", "radicals_formed": "CC(C)(C)C1C[N]CCO1 + [C]#N", "bond_dissociation_enthalpy_ev": 4.757}
{"bond": "C-H", "radicals_formed": "[CH2]C(C)(C)C1CN(C#N)CCO1 + [H]", "bond_dissociation_enthalpy_ev": 4.416}
{"bond": "C-H", "radicals_formed": "CC(C)(C)C1CN(C#N)C[CH]O1 + [H]", "bond_dissociation_enthalpy_ev": 4.232}
{"bond": "C-H", "radicals_formed": "CC(C)(C)[C]1CN(C#N)CCO1 + [H]", "bond_dissociation_enthalpy_ev": 4.183}
{"bond": "C-H", "radicals_formed": "CC(C)(C)C1CN(C#N)[CH]CO1 + [H]", "bond_dissociation_enthalpy_ev": 4.152}
{"bond": "C-H", "radicals_formed": "CC(C)(C)C1[CH]N(C#N)CCO1 + [H]", "bond_dissociation_enthalpy_ev": 4.130}
{"bond": "C-C", "radicals_formed": "[CH3] + C[C](C)C1CN(C#N)CCO1", "bond_dissociation_enthalpy_ev": 3.787}
{"bond": "C-C", "radicals_formed": "C[C](C)C + N#CN1C[CH]OCC1", "bond_dissociation_enthalpy_ev": 3.735}

**NC(=O)NC(N)=S**

{"bond": "N-H", "radicals_formed": "[NH]C(=O)NC(N)=S + [H]", "bond_dissociation_enthalpy_ev": 4.755}
{"bond": "C-N", "radicals_formed": "[NH2] + NC(=S)N[C]=O", "bond_dissociation_enthalpy_ev": 4.357}
{"bond": "C-N", "radicals_formed": "[NH]C(N)=O + N[C]=S", "bond_dissociation_enthalpy_ev": 4.255}
{"bond": "N-H", "radicals_formed": "[NH]C(=S)NC(N)=O + [H]", "bond_dissociation_enthalpy_ev": 4.253}
{"bond": "C-N", "radicals_formed": "NC(=O)N[C]=S + [NH2]", "bond_dissociation_enthalpy_ev": 4.175}
{"bond": "N-H", "radicals_formed": "NC(=O)[N]C(N)=S + [H]", "bond_dissociation_enthalpy_ev": 4.003}
{"bond": "C-N", "radicals_formed": "N[C]=O + [NH]C(N)=S", "bond_dissociation_enthalpy_ev": 3.877}

**C#CCC1C=CC(C(C)=O)C=C1**

{"bond": "C-H", "radicals_formed": "[C]#CCC1C=CC(C(C)=O)C=C1 + [H]", "bond_dissociation_enthalpy_ev": 5.781}
{"bond": "C-C", "radicals_formed": "[C]#C + [CH2]C1C=CC(C(C)=O)C=C1", "bond_dissociation_enthalpy_ev": 5.467}
{"bond": "C-H", "radicals_formed": "C#CCC1[C]=CC(C(C)=O)C=C1 + [H]", "bond_dissociation_enthalpy_ev": 4.779}
{"bond": "C-H", "radicals_formed": "C#CCC1C=[C]C(C(C)=O)C=C1 + [H]", "bond_dissociation_enthalpy_ev": 4.767}
{"bond": "C-H", "radicals_formed": "C#CCC1C=CC(C([CH2])=O)C=C1 + [H]", "bond_dissociation_enthalpy_ev": 4.151}
{"bond": "C-H", "radicals_formed": "C#C[CH]C1C=CC(C(C)=O)C=C1 + [H]", "bond_dissociation_enthalpy_ev": 3.888}
{"bond": "C-C", "radicals_formed": "C#CCC1C=CC([C]=O)C=C1 + [CH3]", "bond_dissociation_enthalpy_ev": 3.672}
{"bond": "C-H", "radicals_formed": "C#CC[C]1C=CC(C(C)=O)C=C1 + [H]", "bond_dissociation_enthalpy_ev": 3.268}
{"bond": "C-H", "radicals_formed": "C#CCC1C=C[C](C(C)=O)C=C1 + [H]", "bond_dissociation_enthalpy_ev": 3.018}
{"bond": "C-C", "radicals_formed": "C#CCC1C=C[CH]C=C1 + C[C]=O", "bond_dissociation_enthalpy_ev": 2.527}
{"bond": "C-C", "radicals_formed": "C#C[CH2] + CC(=O)C1C=C[CH]C=C1", "bond_dissociation_enthalpy_ev": 2.341}

**CNc1[nH]cnc1N(C)C**

{"bond": "C-H", "radicals_formed": "CNc1[nH][c]nc1N(C)C + [H]", "bond_dissociation_enthalpy_ev": 4.965}
{"bond": "C-N", "radicals_formed": "CNc1[c]nc[nH]1 + C[N]C", "bond_dissociation_enthalpy_ev": 4.343}
{"bond": "C-N", "radicals_formed": "C[NH] + CN(C)c1[c][nH]cn1", "bond_dissociation_enthalpy_ev": 4.021}
{"bond": "C-H", "radicals_formed": "[CH2]Nc1[nH]cnc1N(C)C + [H]", "bond_dissociation_enthalpy_ev": 3.985}
{"bond": "C-H", "radicals_formed": "[CH2]N(C)c1nc[nH]c1NC + [H]", "bond_dissociation_enthalpy_ev": 3.975}
{"bond": "N-H", "radicals_formed": "C[N]c1[nH]cnc1N(C)C + [H]", "bond_dissociation_enthalpy_ev": 3.119}
{"bond": "N-H", "radicals_formed": "CNC1=C(N(C)C)N=C[N]1 + [H]", "bond_dissociation_enthalpy_ev": 3.040}
{"bond": "C-N", "radicals_formed": "C[N]c1nc[nH]c1NC + [CH3]", "bond_dissociation_enthalpy_ev": 2.673}
{"bond": "C-N", "radicals_formed": "[CH3] + CN(C)c1nc[nH]c1[NH]", "bond_dissociation_enthalpy_ev": 2.391}